Bonds broken and formed, computed (gas phase, 298.15 K, bond dissociation enthalpies in kJ/mol, machine-learned potential, ±2 kJ/mol):

COC(=O)OCCO + chloromethane, CCl → methane, C + COC(=O)OC(Cl)CO
Broken: H-C in COC(=O)OCCO 415.9, C-Cl in chloromethane, CCl 349.7
Formed: H-C in methane, C 438.0, C-Cl in COC(=O)OC(Cl)CO 353.8
ΔH = 765.6 - 791.8 = -26.2 kJ/mol